Electron affinities of radicals (calculated, isolated molecules, 298.15 K, from a machine-learned potential, ±0.6 kcal/mol)

| radical | anion | electron affinity (kcal/mol) |
| --- | --- | --- |
| COC(=O)N1CC[C](C(C)=O)CC1=O | COC(=O)N1CC[C-](C(C)=O)CC1=O | 47.3 |
| COC(=O)N1CCC(C(C)=O)[CH]C1=O | COC(=O)N1CCC(C(C)=O)[CH-]C1=O | 53.2 |
| COc1cccc(C(=O)[CH]Br)c1 | COc1cccc(C(=O)[CH-]Br)c1 | 55.2 |
| [CH2]C(=O)C1CCN(C(=O)OC)C(=O)C1 | [CH2-]C(=O)C1CCN(C(=O)OC)C(=O)C1 | 55.4 |
| [CH2]C(=O)OCC(=O)CC(O)C1CCC1 | [CH2-]C(=O)OCC(=O)CC(O)C1CCC1 | 56.1 |
| CC(=O)O[CH]C(=O)CC(O)C1CCC1 | CC(=O)O[CH-]C(=O)CC(O)C1CCC1 | 56.8 |
| CC(=O)OCC(=O)[CH]C(O)C1CCC1 | CC(=O)OCC(=O)[CH-]C(O)C1CCC1 | 58.2 |
| CC(=O)OCC(=O)CC([O])C1CCC1 | CC(=O)OCC(=O)CC([O-])C1CCC1 | 65.2 |